# Enthalpies of homolysis (calculated, gas phase, 298.15 K, machine-learned potential, ±2 kJ/mol)

## CCC(C)P(=O)(OC)OC

{"bond": "O-P", "radicals_formed": "CCC(C)[P](=O)OC + C[O]", "enthalpy_of_homolysis_kj_per_mol": 454.6}
{"bond": "C-H", "radicals_formed": "[CH2]CC(C)P(=O)(OC)OC + [H]", "enthalpy_of_homolysis_kj_per_mol": 423.2}
{"bond": "C-H", "radicals_formed": "[CH2]C(CC)P(=O)(OC)OC + [H]", "enthalpy_of_homolysis_kj_per_mol": 420.3}
{"bond": "C-H", "radicals_formed": "[CH2]OP(=O)(OC)C(C)CC + [H]", "enthalpy_of_homolysis_kj_per_mol": 411.8}
{"bond": "C-H", "radicals_formed": "C[CH]C(C)P(=O)(OC)OC + [H]", "enthalpy_of_homolysis_kj_per_mol": 407.2}
{"bond": "C-H", "radicals_formed": "CC[C](C)P(=O)(OC)OC + [H]", "enthalpy_of_homolysis_kj_per_mol": 395.4}
{"bond": "C-O", "radicals_formed": "CCC(C)P([O])(=O)OC + [CH3]", "enthalpy_of_homolysis_kj_per_mol": 373.6}
{"bond": "C-P", "radicals_formed": "C[CH]CC + CO[P](=O)OC", "enthalpy_of_homolysis_kj_per_mol": 372.4}
{"bond": "C-C", "radicals_formed": "[CH3] + [CH2]C(C)P(=O)(OC)OC", "enthalpy_of_homolysis_kj_per_mol": 370.0}
{"bond": "C-C", "radicals_formed": "CC[CH]P(=O)(OC)OC + [CH3]", "enthalpy_of_homolysis_kj_per_mol": 364.4}
{"bond": "C-C", "radicals_formed": "[CH2]C + C[CH]P(=O)(OC)OC", "enthalpy_of_homolysis_kj_per_mol": 358.6}

## CCCC(C)C(=O)OC

{"bond": "C-H", "radicals_formed": "[CH2]C(CCC)C(=O)OC + [H]", "enthalpy_of_homolysis_kj_per_mol": 427.3}
{"bond": "C-H", "radicals_formed": "[CH2]CCC(C)C(=O)OC + [H]", "enthalpy_of_homolysis_kj_per_mol": 424.5}
{"bond": "C-H", "radicals_formed": "CC[CH]C(C)C(=O)OC + [H]", "enthalpy_of_homolysis_kj_per_mol": 419.2}
{"bond": "C-O", "radicals_formed": "CCCC(C)[C]=O + C[O]", "enthalpy_of_homolysis_kj_per_mol": 418.6}
{"bond": "C-H", "radicals_formed": "[CH2]OC(=O)C(C)CCC + [H]", "enthalpy_of_homolysis_kj_per_mol": 415.4}
{"bond": "C-H", "radicals_formed": "C[CH]CC(C)C(=O)OC + [H]", "enthalpy_of_homolysis_kj_per_mol": 413.8}
{"bond": "C-C", "radicals_formed": "C[CH]CCC + CO[C]=O", "enthalpy_of_homolysis_kj_per_mol": 386.6}
{"bond": "C-H", "radicals_formed": "CCC[C](C)C(=O)OC + [H]", "enthalpy_of_homolysis_kj_per_mol": 379.5}
{"bond": "C-C", "radicals_formed": "[CH3] + [CH2]CC(C)C(=O)OC", "enthalpy_of_homolysis_kj_per_mol": 375.5}
{"bond": "C-C", "radicals_formed": "[CH2]C + [CH2]C(C)C(=O)OC", "enthalpy_of_homolysis_kj_per_mol": 374.2}
{"bond": "C-O", "radicals_formed": "CCCC(C)C([O])=O + [CH3]", "enthalpy_of_homolysis_kj_per_mol": 365.6}
{"bond": "C-C", "radicals_formed": "CCC[CH]C(=O)OC + [CH3]", "enthalpy_of_homolysis_kj_per_mol": 347.7}
{"bond": "C-C", "radicals_formed": "[CH2]CC + C[CH]C(=O)OC", "enthalpy_of_homolysis_kj_per_mol": 343.5}

## CCCC(C)C(C)(C)C

{"bond": "C-H", "radicals_formed": "[CH2]C(C)(C)C(C)CCC + [H]", "enthalpy_of_homolysis_kj_per_mol": 424.1}
{"bond": "C-H", "radicals_formed": "[CH2]CCC(C)C(C)(C)C + [H]", "enthalpy_of_homolysis_kj_per_mol": 422.7}
{"bond": "C-H", "radicals_formed": "[CH2]C(CCC)C(C)(C)C + [H]", "enthalpy_of_homolysis_kj_per_mol": 418.1}
{"bond": "C-H", "radicals_formed": "C[CH]CC(C)C(C)(C)C + [H]", "enthalpy_of_homolysis_kj_per_mol": 408.6}
{"bond": "C-H", "radicals_formed": "CC[CH]C(C)C(C)(C)C + [H]", "enthalpy_of_homolysis_kj_per_mol": 408.4}
{"bond": "C-H", "radicals_formed": "CCC[C](C)C(C)(C)C + [H]", "enthalpy_of_homolysis_kj_per_mol": 402.4}
{"bond": "C-C", "radicals_formed": "[CH3] + [CH2]CC(C)C(C)(C)C", "enthalpy_of_homolysis_kj_per_mol": 369.9}
{"bond": "C-C", "radicals_formed": "[CH2]C + [CH2]C(C)C(C)(C)C", "enthalpy_of_homolysis_kj_per_mol": 362.9}
{"bond": "C-C", "radicals_formed": "CCC[CH]C(C)(C)C + [CH3]", "enthalpy_of_homolysis_kj_per_mol": 358.1}
{"bond": "C-C", "radicals_formed": "[CH2]CC + C[CH]C(C)(C)C", "enthalpy_of_homolysis_kj_per_mol": 354.9}
{"bond": "C-C", "radicals_formed": "CCCC(C)[C](C)C + [CH3]", "enthalpy_of_homolysis_kj_per_mol": 352.7}
{"bond": "C-C", "radicals_formed": "C[CH]CCC + C[C](C)C", "enthalpy_of_homolysis_kj_per_mol": 340.1}

## CCCC(C)C(F)(F)F

{"bond": "C-F", "radicals_formed": "CCCC(C)[C](F)F + [F]", "enthalpy_of_homolysis_kj_per_mol": 533.5}
{"bond": "C-H", "radicals_formed": "[CH2]C(CCC)C(F)(F)F + [H]", "enthalpy_of_homolysis_kj_per_mol": 428.6}
{"bond": "C-H", "radicals_formed": "[CH2]CCC(C)C(F)(F)F + [H]", "enthalpy_of_homolysis_kj_per_mol": 423.7}
{"bond": "C-C", "radicals_formed": "C[CH]CCC + F[C](F)F", "enthalpy_of_homolysis_kj_per_mol": 418.2}
{"bond": "C-H", "radicals_formed": "CC[CH]C(C)C(F)(F)F + [H]", "enthalpy_of_homolysis_kj_per_mol": 415.4}
{"bond": "C-H", "radicals_formed": "CCC[C](C)C(F)(F)F + [H]", "enthalpy_of_homolysis_kj_per_mol": 413.0}
{"bond": "C-H", "radicals_formed": "C[CH]CC(C)C(F)(F)F + [H]", "enthalpy_of_homolysis_kj_per_mol": 411.7}
{"bond": "C-C", "radicals_formed": "CCC[CH]C(F)(F)F + [CH3]", "enthalpy_of_homolysis_kj_per_mol": 379.5}
{"bond": "C-C", "radicals_formed": "[CH2]CC + C[CH]C(F)(F)F", "enthalpy_of_homolysis_kj_per_mol": 375.7}
{"bond": "C-C", "radicals_formed": "[CH3] + [CH2]CC(C)C(F)(F)F", "enthalpy_of_homolysis_kj_per_mol": 373.3}
{"bond": "C-C", "radicals_formed": "[CH2]C + [CH2]C(C)C(F)(F)F", "enthalpy_of_homolysis_kj_per_mol": 373.2}